# Heats of reaction, calculated (isolated molecules, 298.15 K, ±0.5 to 1 kcal/mol)

reaction: type; heat of reaction (kcal/mol)
NCNS(=O)(=O)CO -> NCNS(=O)(=O)C=O + [H][H]: loss of hydrogen from the alcohol; 26.4
NCNS(=O)(=O)CO + ClCl -> NC(Cl)NS(=O)(=O)CO + Cl: chlorination of a saturated carbon; -30.8
NCNS(=O)(=O)CO + ClCl -> NCNS(=O)(=O)C(O)Cl + Cl: chlorination of a saturated carbon; -29.2
CS(=O)(=O)OC1CCCC1C(N)=O + O -> CS(=O)(=O)OC1CCCC1C(=O)O + N: hydrolysis of the C(=O)-N bond; 3.8
CS(=O)(=O)OC1CCCC1C(N)=O + ClCl -> CS(=O)(=O)OC1CC(Cl)CC1C(N)=O + Cl: chlorination of a saturated carbon; -29.9
CS(=O)(=O)OC1CCCC1C(N)=O + C -> CC1CCCC1OS(C)(=O)=O + NC=O: exchange of groups with methane; 11.8
CS(=O)(=O)OC1CCCC1C(N)=O + N -> NC(=O)C1CCCC1N + CS(=O)(=O)O: exchange of methylsulfonyloxy for amino; 3.1
CS(=O)(=O)OC1CCCC1C(N)=O + O -> CS(=O)(=O)O + NC(=O)C1CCCC1O: hydrolysis of the sulfonate or sulfate; 5.8
CS(=O)(=O)OC1CCCC1C(N)=O + ClCl -> CS(=O)(=O)OC1CCCC1(Cl)C(N)=O + Cl: chlorination of a saturated carbon; -27.8
COC(=O)C1CC1C=O + CO -> COC(=O)C1CC1C(O)OC: addition of methanol to the carbonyl group; -8.9
COC(=O)C1CC1C=O + O -> CO + O=CC1CC1C(=O)O: hydrolysis of the C(=O)-O bond; 5.2
COC(=O)C1CC1C=O + C -> CC1CC1C=O + COC=O: exchange of groups with methane; 10.3
COC(=O)C1CC1C=O + C -> C=O + COC(=O)C1CC1C: exchange of groups with methane; 11.6
COC(=O)C1CC1C=O + C#N -> COC(=O)C1CC1C(O)C#N: addition of hydrogen cyanide to the carbonyl group; -11.2
COC(=O)C1CC1C=O + CN -> CN=CC1CC1C(=O)OC + O: imine formation with methylamine; -4.5
COC(=O)C1CC1C=O + [H][H] -> COC(=O)C(C)CC=O: opening of the three-membered ring with hydrogen; -33.0
COC(=O)C1CC1C=O + [H][H] -> COC(=O)C1CC1CO: hydrogenation of the C=O bond; -15.6
COCOC(=O)C(N)N(C)C + C -> CC(N)N(C)C + COCOC=O: exchange of groups with methane; 8.1
COCOC(=O)C(N)N(C)C + O -> CN(C)C(N)C(=O)O + COCO: hydrolysis of the C(=O)-O bond; 1.0
COCOC(=O)C(N)N(C)C + ClCl -> COC(Cl)OC(=O)C(N)N(C)C + Cl: chlorination of a saturated carbon; -30.9
COCOC(=O)C(N)N(C)C + ClCl -> COCOC(=O)C(N)N(C)CCl + Cl: chlorination of a saturated carbon; -34.4
COCOC(=O)C(N)N(C)C + C -> CN(C)CN + COCOC(C)=O: exchange of groups with methane; 3.1
CC(=O)Nc1cc(NC(C)=O)cc(N(C)C)c1 + ClCl -> CC(=O)Nc1cc(N(C)C)cc(NC(C)=O)c1Cl + Cl: chlorination of the aromatic ring; -30.1
CC(=O)Nc1cc(NC(C)=O)cc(N(C)C)c1 + ClCl -> CC(=O)Nc1cc(NC(C)=O)cc(N(C)CCl)c1 + Cl: chlorination of a saturated carbon; -33.6
CC(=O)Nc1cc(NC(C)=O)cc(N(C)C)c1 + ClCl -> CC(=O)Nc1cc(NC(=O)CCl)cc(N(C)C)c1 + Cl: chlorination of a saturated carbon; -27.2
CC(=O)Nc1cc(NC(C)=O)cc(N(C)C)c1 + O[N+](=O)[O-] -> CC(=O)Nc1cc(NC(C)=O)c([N+](=O)[O-])c(N(C)C)c1 + O: nitration of the aromatic ring with nitric acid; -26.4
CC(=O)Nc1cc(NC(C)=O)cc(N(C)C)c1 + O -> CC(=O)Nc1cc(N)cc(N(C)C)c1 + CC(=O)O: hydrolysis of the C(=O)-N bond; 2.5
CC(=O)Nc1cc(NC(C)=O)cc(N(C)C)c1 + ClCl -> CC(=O)Nc1cc(NC(C)=O)c(Cl)c(N(C)C)c1 + Cl: chlorination of the aromatic ring; -28.0
CC(=O)Nc1cc(NC(C)=O)cc(N(C)C)c1 + C -> CC + CC(=O)Nc1cc(NC=O)cc(N(C)C)c1: exchange of groups with methane; 8.5
CC(=O)Nc1cc(NC(C)=O)cc(N(C)C)c1 + O[N+](=O)[O-] -> CC(=O)Nc1cc(N(C)C)cc(NC(C)=O)c1[N+](=O)[O-] + O: nitration of the aromatic ring with nitric acid; -32.6
CC(=O)OCOP(=O)(O)O + ClCl -> O=C(CCl)OCOP(=O)(O)O + Cl: chlorination of a saturated carbon; -21.2
CC(=O)OCOP(=O)(O)O + O -> CC(=O)OCO + O=P(O)(O)O: hydrolysis of the phosphate; 0.9
CC(=O)OCOP(=O)(O)O + C -> CC + O=COCOP(=O)(O)O: exchange of groups with methane; 11.0
CC(=O)OCOP(=O)(O)O + ClCl -> CC(=O)OC(Cl)OP(=O)(O)O + Cl: chlorination of a saturated carbon; -26.5
CC(=O)OCOP(=O)(O)O + O -> CC(=O)O + O=P(O)(O)OCO: hydrolysis of the C(=O)-O bond; 1.3
COC(=O)c1ccc(CO)cc1 + ClCl -> COC(=O)c1ccc(C(O)Cl)cc1 + Cl: chlorination of a saturated carbon; -32.7
COC(=O)c1ccc(CO)cc1 + ClCl -> O=C(OCCl)c1ccc(CO)cc1 + Cl: chlorination of a saturated carbon; -28.2
COC(=O)c1ccc(CO)cc1 + O[N+](=O)[O-] -> COC(=O)c1ccc(CO)c([N+](=O)[O-])c1 + O: nitration of the aromatic ring with nitric acid; -28.8
COC(=O)c1ccc(CO)cc1 + O[N+](=O)[O-] -> COC(=O)c1ccc(CO)cc1[N+](=O)[O-] + O: nitration of the aromatic ring with nitric acid; -23.6
COC(=O)c1ccc(CO)cc1 + C -> CO + COC(=O)c1ccc(C)cc1: exchange of groups with methane; 4.3
COC(=O)c1ccc(CO)cc1 + ClCl -> COC(=O)c1ccc(CO)cc1Cl + Cl: chlorination of the aromatic ring; -24.0
COC(=O)c1ccc(CO)cc1 -> COC(=O)c1ccc(C=O)cc1 + [H][H]: loss of hydrogen from the alcohol; 14.6
COC(=O)c1ccc(CO)cc1 + O -> CO + O=C(O)c1ccc(CO)cc1: hydrolysis of the C(=O)-O bond; 4.9
Cc1ccc([N+](=O)[O-])[nH]1 + ClCl -> Cc1cc(Cl)c([N+](=O)[O-])[nH]1 + Cl: chlorination of the aromatic ring; -24.0
Cc1ccc([N+](=O)[O-])[nH]1 + O[N+](=O)[O-] -> Cc1cc([N+](=O)[O-])c([N+](=O)[O-])[nH]1 + O: nitration of the aromatic ring with nitric acid; -19.4
Cc1ccc([N+](=O)[O-])[nH]1 + ClCl -> O=[N+]([O-])c1ccc(CCl)[nH]1 + Cl: chlorination of a saturated carbon; -25.6
Cc1ccc([N+](=O)[O-])[nH]1 + 3 [H][H] -> Cc1ccc(N)[nH]1 + 2 O: reduction of the nitro group with hydrogen; -104.7
Cc1ccc([N+](=O)[O-])[nH]1 + O[N+](=O)[O-] -> Cc1[nH]c([N+](=O)[O-])cc1[N+](=O)[O-] + O: nitration of the aromatic ring with nitric acid; -28.3